A relaxed molecule: calculated positions (Å); atoms in the order of the SMILES, hydrogens last

**CC(C)[C@@H](O)/C=C\c1ccc(C#N)cc1**

Bonds of each atom but hydrogen, with their lengths:
C1: C2 1.525, H16 1.090, H17 1.092, H18 1.090
C2: C1 1.525, C3 1.523, C4 1.527, H19 1.097
C3: C2 1.523, H20 1.091, H21 1.086, H22 1.090
C4: C2 1.527, O5 1.432, C6 1.503, H23 1.092
O5: C4 1.432, H24 0.961
C6: C4 1.503, C7 1.340, H25 1.086
C7: C6 1.340, C8 1.470, H26 1.085
C8: C7 1.470, C9 1.400, C15 1.399
C9: C8 1.400, C10 1.387, H27 1.081
C10: C9 1.387, C11 1.395, H28 1.081
C11: C10 1.395, C12 1.435, C14 1.395
C12: C11 1.435, N13 1.158
N13: C12 1.158
C14: C11 1.395, C15 1.385, H29 1.081
C15: C8 1.399, C14 1.385, H30 1.081

Angles: C1–C2–C3 110°, C1–C2–C4 110°, C3–C2–C4 111°, C2–C4–O5 112°, C2–C4–C6 112°, O5–C4–C6 111°, C4–C6–C7 127°, C6–C7–C8 127°, C7–C8–C9 122°, C7–C8–C15 119°, C9–C8–C15 119°, C8–C9–C10 120°, C9–C10–C11 120°, C10–C11–C12 120°, C10–C11–C14 120°, C12–C11–C14 120°, C11–C12–N13 180°, C11–C14–C15 120°, C8–C15–C14 121°

30
CC(C)[C@@H](O)/C=C\c1ccc(C#N)cc1
C -1.865 2.144 1.413
C -2.448 1.340 0.256
C -3.551 0.415 0.753
C -1.350 0.546 -0.449
O -1.882 -0.273 -1.496
C -0.264 1.442 -0.974
C 1.044 1.157 -1.041
C 1.702 -0.095 -0.639
C 1.109 -1.349 -0.827
C 1.768 -2.504 -0.434
C 3.032 -2.423 0.150
C 3.710 -3.620 0.560
N 4.260 -4.584 0.891
C 3.643 -1.181 0.325
C 2.982 -0.032 -0.077
H -2.651 2.697 1.928
H -1.397 1.476 2.139
H -1.110 2.857 1.082
H -2.872 2.035 -0.479
H -3.155 -0.273 1.502
H -3.972 -0.175 -0.056
H -4.351 0.991 1.219
H -0.928 -0.164 0.266
H -2.122 0.301 -2.228
H -0.582 2.422 -1.318
H 1.711 1.933 -1.402
H 0.143 -1.418 -1.307
H 1.311 -3.472 -0.584
H 4.626 -1.124 0.770
H 3.457 0.930 0.055